## Computed effects of one substituent (gas phase, 298.15 K, machine-learned potential, ±3 kJ/mol)

### Bond dissociation enthalpy

substituent  molecule           product                      bond dissociation enthalpy (kJ/mol)
vinyl        C=CCC(C)CC=O       [CH2]C(CC=C)CC=O + [H]       425.4
acetamido    CC(=O)NCC(C)CC=O   [CH2]C(CC=O)CNC(C)=O + [H]   425.5
phenyl       CC(CC=O)Cc1ccccc1  [CH2]C(CC=O)Cc1ccccc1 + [H]  426.7
acetoxy      CC(=O)OCC(C)CC=O   [CH2]C(CC=O)COC(C)=O + [H]   427.2
hydroxy      CC(CO)CC=O         [CH2]C(CO)CC=O + [H]         427.4
bromo        CC(CBr)CC=O        [CH2]C(CBr)CC=O + [H]        427.7
ethynyl      C#CCC(C)CC=O       C#CCC([CH2])CC=O + [H]       427.8
fluoro       CC(CF)CC=O         [CH2]C(CF)CC=O + [H]         428.1

substituent  molecule                      product                               bond dissociation enthalpy (kJ/mol)
isopropyl    CC(C)c1cccc(NCC2CC2)c1        CC(C)c1c[c]cc(NCC2CC2)c1 + [H]        468.8
ethyl        CCc1cccc(NCC2CC2)c1           CCc1c[c]cc(NCC2CC2)c1 + [H]           469.2
methyl       Cc1cccc(NCC2CC2)c1            Cc1c[c]cc(NCC2CC2)c1 + [H]            469.2
amino        Nc1cccc(NCC2CC2)c1            Nc1c[c]cc(NCC2CC2)c1 + [H]            469.5
benzyl       c1ccc(Cc2cccc(NCC3CC3)c2)cc1  [c]1cc(Cc2ccccc2)cc(NCC2CC2)c1 + [H]  469.6
acetyl       CC(=O)c1cccc(NCC2CC2)c1       CC(=O)c1c[c]cc(NCC2CC2)c1 + [H]       470.8
chloro       Clc1cccc(NCC2CC2)c1           Clc1c[c]cc(NCC2CC2)c1 + [H]           470.9
ethynyl      C#Cc1cccc(NCC2CC2)c1          C#Cc1c[c]cc(NCC2CC2)c1 + [H]          471.1

### Hydrolysis of the C(=O)-N bond with O

substituent     molecule                     product                        reaction enthalpy (kJ/mol)
carboxymethyl   O=CN(CCC(=O)O)CC(F)(F)F      O=C(O)CCNCC(F)(F)F + O=CO      22.8
hydroxy         O=CN(CO)CC(F)(F)F            O=CO + OCNCC(F)(F)F            25.8
mercapto        O=CN(CS)CC(F)(F)F            FC(F)(F)CNCS + O=CO            26.6
silyl           O=CN(C[SiH3])CC(F)(F)F       FC(F)(F)CNC[SiH3] + O=CO       27.2
oxiranyl        O=CN(CC1CO1)CC(F)(F)F        FC(F)(F)CNCC1CO1 + O=CO        30.3
H               CN(C=O)CC(F)(F)F             CNCC(F)(F)F + O=CO             30.5
trimethylsilyl  C[Si](C)(C)CN(C=O)CC(F)(F)F  C[Si](C)(C)CNCC(F)(F)F + O=CO  32.5